Calculated enthalpies of homolysis (gas phase, 298.15 K, some bonds left out, from a machine-learned potential, ±2 kJ/mol):

COCC=CC(=O)OCc1ccc(F)cc1:

| bond | radicals formed | enthalpy of homolysis (kJ/mol) |
| --- | --- | --- |
| C-F | COCC=CC(=O)OCc1cc[c]cc1 + fluorine atom ([F]) | 526.8 |
| C-H | COCC=CC(=O)OCc1c[c]c(F)cc1 + hydrogen atom ([H]) | 478.4 |
| C-H | COCC=CC(=O)OCc1[c]cc(F)cc1 + hydrogen atom ([H]) | 473.7 |
| C-H | COCC=[C]C(=O)OCc1ccc(F)cc1 + hydrogen atom ([H]) | 466.4 |
| C-H | COC[C]=CC(=O)OCc1ccc(F)cc1 + hydrogen atom ([H]) | 461.6 |
| C-C | [CH]=CCOC + O=[C]OCc1ccc(F)cc1 | 443.2 |
| C-C | [CH2]OC(=O)C=CCOC + Fc1cc[c]cc1 | 424.9 |
| C-O | COCC=C[C]=O + [O]Cc1ccc(F)cc1 | 415.0 |
| C-C | [CH2]OC + [CH]=CC(=O)OCc1ccc(F)cc1 | 413.9 |
| C-H | [CH2]OCC=CC(=O)OCc1ccc(F)cc1 + hydrogen atom ([H]) | 402.6 |
| C-H | COCC=CC(=O)O[CH]c1ccc(F)cc1 + hydrogen atom ([H]) | 361.0 |
| C-O | methyl radical ([CH3]) + [O]CC=CC(=O)OCc1ccc(F)cc1 | 349.3 |
| C-H | CO[CH]C=CC(=O)OCc1ccc(F)cc1 + hydrogen atom ([H]) | 321.0 |
| C-O | COCC=CC([O])=O + [CH2]c1ccc(F)cc1 | 317.7 |
| C-O | methoxy radical (C[O]) + [CH2]C=CC(=O)OCc1ccc(F)cc1 | 285.1 |

COC1CC(=O)N(CN)C1:

| bond | radicals formed | enthalpy of homolysis (kJ/mol) |
| --- | --- | --- |
| N-H | COC1CC(=O)N(C[NH])C1 + hydrogen atom ([H]) | 423.0 |
| C-H | COC1[CH]C(=O)N(CN)C1 + hydrogen atom ([H]) | 403.7 |
| C-H | [CH2]OC1CC(=O)N(CN)C1 + hydrogen atom ([H]) | 401.8 |
| C-H | CO[C]1CC(=O)N(CN)C1 + hydrogen atom ([H]) | 396.9 |
| C-H | COC1CC(=O)N([CH]N)C1 + hydrogen atom ([H]) | 385.2 |
| C-H | COC1[CH]N(CN)C(=O)C1 + hydrogen atom ([H]) | 383.2 |
| C-N | COC1C[N]C(=O)C1 + [CH2]N | 377.8 |
| C-O | methoxy radical (C[O]) + NCN1C[CH]CC1=O | 354.0 |
| C-O | methyl radical ([CH3]) + NCN1CC([O])CC1=O | 352.5 |
| C-N | [CH2]N1CC(OC)CC1=O + amino radical ([NH2]) | 339.4 |

O=Cc1c[nH]cn1:

| bond | radicals formed | enthalpy of homolysis (kJ/mol) |
| --- | --- | --- |
| C-H | O=Cc1[c][nH]cn1 + hydrogen atom ([H]) | 509.3 |
| C-H | O=Cc1c[nH][c]n1 + hydrogen atom ([H]) | 490.4 |
| C-C | formyl radical ([CH]=O) + [c]1c[nH]cn1 | 439.9 |
| N-H | O=CC1=C[N]C=N1 + hydrogen atom ([H]) | 412.9 |
| C-H | O=[C]c1c[nH]cn1 + hydrogen atom ([H]) | 386.5 |

CN(C)C1C=CC=C1:

| bond | radicals formed | enthalpy of homolysis (kJ/mol) |
| --- | --- | --- |
| C-H | CN(C)C1[C]=CC=C1 + hydrogen atom ([H]) | 480.9 |
| C-H | CN(C)C1C=[C]C=C1 + hydrogen atom ([H]) | 477.0 |
| C-H | [CH2]N(C)C1C=CC=C1 + hydrogen atom ([H]) | 384.3 |
| C-N | methyl radical ([CH3]) + C[N]C1C=CC=C1 | 331.8 |
| C-H | CN(C)[C]1C=CC=C1 + hydrogen atom ([H]) | 274.1 |
| C-N | C[N]C + [CH]1C=CC=C1 | 246.6 |

COC(=O)C(N)C(=O)NCBr:

| bond | radicals formed | enthalpy of homolysis (kJ/mol) |
| --- | --- | --- |
| N-H | COC(=O)C(N)C(=O)[N]CBr + hydrogen atom ([H]) | 472.4 |
| N-H | COC(=O)C([NH])C(=O)NCBr + hydrogen atom ([H]) | 428.9 |
| C-O | methoxy radical (C[O]) + NC([C]=O)C(=O)NCBr | 425.9 |
| C-H | [CH2]OC(=O)C(N)C(=O)NCBr + hydrogen atom ([H]) | 419.2 |
| C-N | COC(=O)C(N)[C]=O + [NH]CBr | 415.2 |
| C-N | COC(=O)C(N)C([NH])=O + [CH2]Br | 414.7 |
| C-H | COC(=O)C(N)C(=O)N[CH]Br + hydrogen atom ([H]) | 399.9 |
| C-C | CO[C]=O + N[CH]C(=O)NCBr | 330.8 |
| C-N | COC(=O)[CH]C(=O)NCBr + amino radical ([NH2]) | 329.2 |
| C-H | COC(=O)[C](N)C(=O)NCBr + hydrogen atom ([H]) | 295.5 |
| C-C | COC(=O)[CH]N + O=[C]NCBr | 295.5 |
| C-Br | [CH2]NC(=O)C(N)C(=O)OC + bromine atom ([Br]) | 267.6 |